# Heats of reaction, calculated (gas phase, 298.15 K, from a machine-learned potential, ±3 kJ/mol)

reaction: ΔH (kJ/mol), Gibbs energy of reaction (kJ/mol)
NCN1CCC([N+](=O)[O-])C1 + ClCl (chlorine) -> NC(Cl)N1CCC([N+](=O)[O-])C1 + Cl (hydrogen chloride): -152.3, -149.8
NCN1CCC([N+](=O)[O-])C1 + ClCl (chlorine) -> NCN1CC([N+](=O)[O-])CC1Cl + Cl (hydrogen chloride): -148.5, -146.1
NCN1CCC([N+](=O)[O-])C1 + 3 [H][H] (hydrogen) -> NCN1CCC(N)C1 + 2 O (water): -429.0, -415.8
NCN1CCCC1 + ClCl (chlorine) -> NCN1CCC(Cl)C1 + Cl (hydrogen chloride): -127.0, -124.7
NCN1CCCC1 + ClCl (chlorine) -> NC(Cl)N1CCCC1 + Cl (hydrogen chloride): -158.3, -158.1
NN1CCC(C=O)C1 + [H][H] (hydrogen) -> NN1CCC(CO)C1: -81.4, -41.5
NN1CCC(C=O)C1 + C (methane) -> C=O (formaldehyde) + CC1CCN(N)C1: 42.9, 37.9
NN1CCC(C=O)C1 + NO (hydroxylamine) -> NN1CCC(C=NO)C1 + O (water): -55.0, -49.0
NN1CCC(C=O)C1 + C#N (hydrogen cyanide) -> N#CC(O)C1CCN(N)C1: -71.8, -21.8
NN1CCC(Cc2ccccc2)C1 + ClCl (chlorine) -> NN1CCC(Cc2ccccc2)C1Cl + Cl (hydrogen chloride): -157.4, -153.9
NN1CCC(Cc2ccccc2)C1 + ClCl (chlorine) -> NN1CCC(Cl)(Cc2ccccc2)C1 + Cl (hydrogen chloride): -131.1, -126.3
NN1CCC(Cc2ccccc2)C1 + C (methane) -> CC1CCN(N)C1 + Cc1ccccc1 (toluene): 14.6, 1.0
NN1CCC(Cc2ccccc2)C1 + O[N+](=O)[O-] (nitric acid) -> NN1CCC(Cc2cccc([N+](=O)[O-])c2)C1 + O (water): -130.4, -123.2